Conformers of C#C/C(=C\C(=O)OC)C1CC1, calculated (isolated molecules, atoms numbered as in the SMILES, hydrogens last, ±0.4 kJ/mol)

conformer: shape | energy above the lowest (kJ/mol)
- 1: C3-C4-C5-O6 2°; C4-C5-O7-C8 -180°; C2-C3-C9-C10 -160° | 0.00
- 2: C3-C4-C5-O6 -178°; C4-C5-O7-C8 -180°; C2-C3-C9-C10 -86° | 3.10